**Calculated heats of reaction (gas phase, 298.15 K, ±3 kJ/mol)**

reaction	reaction enthalpy (kJ/mol)
ClC1CC2OCCC2CO1 + hydrogen chloride, Cl → C1CC2OCCC2CO1 + chlorine, ClCl	130.6
ClC1COC2CCOCC12 + hydrogen chloride, Cl → C1CC2OCCC2CO1 + chlorine, ClCl	124.8
C[Si](C)(C)C1CC1O → C[Si](C)(C)C1CC1=O + hydrogen, [H][H]	110.0
C[Si](C)(C)C1CC1(O)O → C[Si](C)(C)C1CC1=O + water, O	61.3
COC1(O)CC1[Si](C)(C)C → C[Si](C)(C)C1CC1=O + methanol, CO	82.5
C[Si](C)(C)C1(Cl)CC1=O + hydrogen chloride, Cl → C[Si](C)(C)C1CC1=O + chlorine, ClCl	110.1
COCNC(=O)C(N)N + 2 water, O → COCNC(=O)C(N)[N+](=O)[O-] + 3 hydrogen, [H][H]	454.5
COC(Cl)NC(=O)C(N)[N+](=O)[O-] + hydrogen chloride, Cl → COCNC(=O)C(N)[N+](=O)[O-] + chlorine, ClCl	129.3
CC(N)[N+](=O)[O-] + COCNC=O → COCNC(=O)C(N)[N+](=O)[O-] + methane, C	-20.4
COCNC(=O)C(N)(Cl)[N+](=O)[O-] + hydrogen chloride, Cl → COCNC(=O)C(N)[N+](=O)[O-] + chlorine, ClCl	110.3
C=Cc1cc(C(=O)O)cnc1Cl + hydrogen chloride, Cl → C=Cc1cncc(C(=O)O)c1 + chlorine, ClCl	125.3
O=C(O)c1cncc(C(Br)CBr)c1 → C=Cc1cncc(C(=O)O)c1 + bromine, BrBr	107.3
3-vinylpyridine, C=Cc1cccnc1 + carbon dioxide, O=C=O → C=Cc1cncc(C(=O)O)c1	19.8
ethylene, C=C + Cc1cncc(C(=O)O)c1 → C=Cc1cncc(C(=O)O)c1 + methane, C	-27.5